Bond dissociation enthalpy by substituent, calculated (gas phase, 298.15 K, ±0.6 kcal/mol):

substituent: molecule, product, bond dissociation enthalpy (kcal/mol)
acetyl: CC(=O)c1ccc2c(C(C)C)c[nH]c2c1, CC(=O)c1ccc2c(C(C)C)[c][nH]c2c1 + [H], 118.2
amino: CC(C)c1c[nH]c2cc(N)ccc12, CC(C)c1[c][nH]c2cc(N)ccc12 + [H], 118.3
isopropyl: CC(C)c1ccc2c(C(C)C)c[nH]c2c1, CC(C)c1ccc2c(C(C)C)[c][nH]c2c1 + [H], 118.5
ethyl: CCc1ccc2c(C(C)C)c[nH]c2c1, CCc1ccc2c(C(C)C)[c][nH]c2c1 + [H], 118.7
tert-butyl: CC(C)c1c[nH]c2cc(C(C)(C)C)ccc12, CC(C)c1[c][nH]c2cc(C(C)(C)C)ccc12 + [H], 118.8
acetamido: CC(=O)Nc1ccc2c(C(C)C)c[nH]c2c1, CC(=O)Nc1ccc2c(C(C)C)[c][nH]c2c1 + [H], 118.9
bromo: CC(C)c1c[nH]c2cc(Br)ccc12, CC(C)c1[c][nH]c2cc(Br)ccc12 + [H], 119.0
carboxy: CC(C)c1c[nH]c2cc(C(=O)O)ccc12, CC(C)c1[c][nH]c2cc(C(=O)O)ccc12 + [H], 119.1
carbamoyl: CC(C)c1c[nH]c2cc(C(N)=O)ccc12, CC(C)c1[c][nH]c2cc(C(N)=O)ccc12 + [H], 119.1
acetoxy: CC(=O)Oc1ccc2c(C(C)C)c[nH]c2c1, CC(=O)Oc1ccc2c(C(C)C)[c][nH]c2c1 + [H], 119.2
dimethylamino: CC(C)c1c[nH]c2cc(N(C)C)ccc12, CC(C)c1[c][nH]c2cc(N(C)C)ccc12 + [H], 119.2
mercapto: CC(C)c1c[nH]c2cc(S)ccc12, CC(C)c1[c][nH]c2cc(S)ccc12 + [H], 119.2

methylthio: CSc1ccc2c(CO)c[nH]c2c1, CSc1[c]c2[nH]cc(CO)c2cc1 + [H], 112.8
isopropyl: CC(C)c1ccc2c(CO)c[nH]c2c1, CC(C)c1[c]c2[nH]cc(CO)c2cc1 + [H], 113.1
cyclopropyl: OCc1c[nH]c2cc(C3CC3)ccc12, OCc1c[nH]c2[c]c(C3CC3)ccc12 + [H], 113.3
benzyl: OCc1c[nH]c2cc(Cc3ccccc3)ccc12, OCc1c[nH]c2[c]c(Cc3ccccc3)ccc12 + [H], 113.4
phenyl: OCc1c[nH]c2cc(-c3ccccc3)ccc12, OCc1c[nH]c2[c]c(-c3ccccc3)ccc12 + [H], 113.4
methoxy: COc1ccc2c(CO)c[nH]c2c1, COc1[c]c2[nH]cc(CO)c2cc1 + [H], 113.8
amino: Nc1ccc2c(CO)c[nH]c2c1, Nc1[c]c2[nH]cc(CO)c2cc1 + [H], 114.3
hydroxymethyl: OCc1ccc2c(CO)c[nH]c2c1, OCc1[c]c2[nH]cc(CO)c2cc1 + [H], 114.4
methoxycarbonyl: COC(=O)c1ccc2c(CO)c[nH]c2c1, COC(=O)c1[c]c2[nH]cc(CO)c2cc1 + [H], 114.7
carboxy: O=C(O)c1ccc2c(CO)c[nH]c2c1, O=C(O)c1[c]c2[nH]cc(CO)c2cc1 + [H], 114.7
bromo: OCc1c[nH]c2cc(Br)ccc12, OCc1c[nH]c2[c]c(Br)ccc12 + [H], 114.7
methylsulfonyl: CS(=O)(=O)c1ccc2c(CO)c[nH]c2c1, CS(=O)(=O)c1[c]c2[nH]cc(CO)c2cc1 + [H], 115.5

trifluoromethyl: CN(CC(F)(F)F)C(=O)CO, C[N]CC(F)(F)F + O=[C]CO, 93.4
ethyl: CCCN(C)C(=O)CO, CCC[N]C + O=[C]CO, 94.1
fluoro: CN(CF)C(=O)CO, C[N]CF + O=[C]CO, 94.6
acetoxy: CC(=O)OCN(C)C(=O)CO, C[N]COC(C)=O + O=[C]CO, 94.6
dimethylamino: CN(C)CN(C)C(=O)CO, C[N]CN(C)C + O=[C]CO, 94.6
bromo: CN(CBr)C(=O)CO, C[N]CBr + O=[C]CO, 94.8
mercapto: CN(CS)C(=O)CO, C[N]CS + O=[C]CO, 94.8
methylthio: CSCN(C)C(=O)CO, C[N]CSC + O=[C]CO, 94.9
acetyl: CC(=O)CN(C)C(=O)CO, C[N]CC(C)=O + O=[C]CO, 95.0
methoxy: COCN(C)C(=O)CO, C[N]COC + O=[C]CO, 95.0
benzyl: CN(CCc1ccccc1)C(=O)CO, C[N]CCc1ccccc1 + O=[C]CO, 95.7
methoxycarbonyl: COC(=O)CN(C)C(=O)CO, C[N]CC(=O)OC + O=[C]CO, 96.7